Conformers of COC(=O)C/C(O)=C/c1ccc(N)cc1, computed (gas phase, atoms numbered as in the SMILES, hydrogens last, ±0.1 kcal/mol):

conformer: shape | energy above the lowest (kcal/mol)
- 1: C1-O2-C3-O4 0°; O2-C3-C5-C6 -137°; C3-C5-C6-O7 -52°; C5-C6-O7-H21 25°; C6-C8-C9-C10 178°; hydrogen bond O7-H···O4 1.89 Å | 0.00
- 2: C1-O2-C3-O4 0°; O2-C3-C5-C6 -137°; C3-C5-C6-O7 -51°; C5-C6-O7-H21 25°; C6-C8-C9-C10 178°; hydrogen bond O7-H···O4 1.89 Å | 0.01